Computed isomers of C12H11N5O4S (gas phase, 298.15 K, from a machine-learned potential, ±0.9 kcal/mol)

isomer	ΔH relative to the lowest isomer listed (kcal/mol)
O=C(O)n1cc(/N=N/[C@H]2COCS2)cc1Oc1cnccn1	0.0
COC(=O)c1ccccc1S(=O)(=O)Nc1cnnn1C#CN	29.3
COc1nnccc1C(=O)O[C@H](/C=N/O)/N=C/c1ccns1	33.2